Computed geometry and vibrations (gas phase, Å, at the energy minimum):

O=C(Nc1nsc2cc3c(cc12)CCCCN3)[C@@H]1CCCCCN1, C18H24N4OS:

48
C18H24N4OS
C 2.4382 -1.6221 0.5602
C -1.9943 1.8162 -2.0568
H -2.0596 5.1568 -1.2337
N -3.3555 1.3375 -1.8430
H 2.0028 -4.9423 -0.1401
H 1.1391 -0.0513 -0.0647
C 2.6820 -3.0227 0.5332
C 1.3075 -1.1171 -0.0510
C -3.9711 1.5788 -0.5392
C -0.8317 -1.7198 -1.4008
C 3.6885 -0.8273 2.6577
S -0.5884 -4.1501 -1.5875
H 4.1808 0.0758 3.0227
H 2.9823 -3.4877 3.0901
C 1.8146 -3.8761 -0.1311
C 0.6884 -3.3420 -0.7592
H 2.7295 -0.8979 3.1783
C -4.6199 2.9523 -0.3875
N -1.4531 -2.7628 -1.8863
C -1.5693 3.0726 -1.2878
H 3.0997 0.3410 0.9494
H 3.9311 -4.5165 0.9180
H -1.3760 2.8158 -0.2428
H -3.2156 1.4170 0.2322
H 5.5291 -1.9230 2.5153
H -3.9630 1.6766 -2.5734
H -2.4910 -0.5378 -1.6922
O 0.2406 0.9578 -1.8757
H 4.3957 -0.8011 0.6350
H -3.0600 4.2390 -2.3355
H -3.1416 4.0546 0.7080
C 3.9569 -3.3613 2.6020
H -4.2274 5.0489 -0.2375
C 0.4142 -1.9680 -0.7233
C -2.5874 4.2092 -1.3484
H -1.9046 2.0368 -3.1236
C 4.5575 -2.0265 3.0036
C -0.9500 0.7194 -1.8053
H -5.2741 2.9344 0.4875
H -0.6112 3.3839 -1.6995
H -5.2717 3.1098 -1.2535
C -3.6517 4.1216 -0.2576
N 3.8352 -3.5393 1.1491
H 4.6062 -4.1607 2.9584
H -4.7342 0.8133 -0.3880
H 4.7349 -2.0481 4.0812
C 3.4422 -0.6727 1.1565
N -1.4946 -0.4950 -1.5132

Vibrational wavenumbers, cm⁻¹: 16, 24, 36, 57, 68, 91, 105, 127, 170, 176, 194, 211, 238, 248, 268, 278, 299, 322, 332, 340, 348, 363, 375, 400, 425, 456, 478, 494, 519, 524, 537, 581, 598, 607, 637, 684, 696, 724, 732, 749, 758, 763, 771, 780, 821, 826, 843, 853, 855, 857, 884, 884, 887, 913, 920, 945, 992, 1000, 1008, 1012, 1033, 1059, 1063, 1076, 1109, 1114, 1129, 1136, 1139, 1183, 1190, 1198, 1210, 1220, 1239, 1246, 1259, 1271, 1287, 1291, 1302, 1302, 1323, 1327, 1356, 1365, 1367, 1381, 1382, 1385, 1391, 1392, 1398, 1404, 1406, 1410, 1448, 1461, 1479, 1480, 1486, 1491, 1491, 1495, 1497, 1499, 1506, 1512, 1515, 1519, 1566, 1604, 1656, 1754, 2982, 3009, 3015, 3020, 3020, 3026, 3030, 3031, 3038, 3046, 3062, 3071, 3072, 3074, 3080, 3083, 3085, 3086, 3110, 3172, 3221, 3516, 3563, 3564
Zero-point energy: 257.2 kcal/mol
Entropy at 298.15 K (vibrations below 60 cm^-1 counted as 60): 623.9 J/(mol K)
Rotational constants (GHz): 0.364, 0.112, 0.092

O=C(Nc1occc1O[C@@H]1CCNCNC1)n1cnnc1, C12H16N6O3:

37
C12H16N6O3
C 0.0664 1.3697 -1.8280
C 2.6006 -1.4259 0.8616
N -1.1467 1.0710 -1.2173
H 1.4258 0.8273 2.1686
N -3.3229 0.2548 -1.1463
H 2.7530 -2.7000 2.5516
C -2.2305 0.6754 -1.9489
H -0.2165 -0.8440 0.5055
C 2.1763 -1.8185 2.2750
C 1.0387 0.5958 1.1765
C -4.5486 -0.1126 -1.6431
C -3.4487 0.0707 0.2121
H 3.6894 -1.4525 0.8054
N -4.6358 -0.3659 0.5077
C 2.1929 1.5987 -2.4815
C -0.1576 -1.0733 2.4894
N 0.7638 -2.1856 2.3515
H 0.0746 -0.4241 3.3442
O 1.5889 -0.3210 -0.9849
H 0.7910 1.5552 0.7173
C 1.4264 2.5725 -3.0287
H 2.9549 0.6311 0.2408
O 0.1312 2.4602 -2.6301
H -1.1539 -1.4887 2.6390
H 1.6349 3.3756 -3.7101
H -4.7733 -0.0814 -2.6933
H 3.2456 1.4391 -2.6316
H 0.6133 -2.8444 3.1029
N -0.1717 -0.2229 1.3104
H -1.1318 0.8998 -0.2197
C 1.2959 0.8026 -1.6991
H -2.6568 0.2479 0.9206
H 2.4403 -1.0305 2.9951
H 2.2264 -2.1893 0.1806
N -5.3448 -0.4812 -0.6858
C 2.1176 -0.0664 0.3400
O -2.3084 0.6809 -3.1474

Vibrational wavenumbers, cm⁻¹: 25, 41, 48, 64, 70, 80, 101, 112, 165, 186, 191, 256, 284, 287, 298, 335, 348, 376, 395, 442, 496, 509, 525, 526, 580, 623, 631, 670, 676, 680, 717, 748, 757, 765, 781, 796, 842, 862, 864, 880, 885, 896, 907, 918, 949, 976, 985, 998, 1016, 1058, 1062, 1067, 1096, 1114, 1118, 1153, 1155, 1179, 1190, 1207, 1236, 1245, 1270, 1275, 1294, 1301, 1325, 1339, 1341, 1348, 1365, 1373, 1389, 1391, 1418, 1430, 1466, 1482, 1484, 1492, 1505, 1512, 1517, 1526, 1541, 1549, 1576, 1702, 1818, 2958, 2974, 3020, 3045, 3057, 3086, 3091, 3096, 3111, 3246, 3265, 3294, 3294, 3458, 3501, 3544
Zero-point energy: 188.0 kcal/mol
Entropy at 298.15 K (vibrations below 60 cm^-1 counted as 60): 573.6 J/(mol K)
Rotational constants (GHz): 0.381, 0.259, 0.165

O=C(Nc1oncc1C(=O)O)N[C@@]12NCCC[C@@H]1NCN2, C11H16N6O4:

37
C11H16N6O4
C -4.2080 -2.6900 -2.4097
H 0.5718 1.6362 -1.2296
H 2.1592 2.8413 2.2255
H 2.9122 2.9782 -0.1266
C 1.1202 2.8056 1.8868
C -2.4266 -1.8029 -1.5012
H 1.1106 -1.2323 -0.2259
H 1.8387 3.5355 -1.3949
H -2.3986 -6.1183 -1.9048
H -0.0396 3.6334 0.2627
C -2.2582 -4.2785 -1.6640
H 0.5171 3.2183 2.6944
H 3.3243 1.0119 2.6643
O -1.3564 0.6945 -0.5810
H 3.3542 0.7511 0.3954
H 0.7710 -0.3511 2.7839
N 1.2819 0.5216 2.7445
H -0.7029 -2.4290 -0.7727
H -0.3709 1.2639 1.6654
C -0.7167 -0.3334 -0.5135
C 1.8702 2.9764 -0.4612
H 1.3061 4.6492 0.7788
O -3.2701 -0.8303 -1.7965
C 0.9978 3.6169 0.6068
H 2.9664 -0.7177 2.7022
C 2.6425 0.2404 2.3014
N 0.5398 -0.4332 -0.0036
C 1.3228 0.7432 0.3899
N -4.4323 -1.4087 -2.3894
N 1.4746 1.6016 -0.7708
C -2.9457 -3.0281 -1.8592
O -1.1508 -4.3738 -1.1657
H -4.9574 -3.3462 -2.8192
N -1.2182 -1.5706 -0.9346
O -2.9523 -5.3480 -2.0843
C 0.7133 1.3496 1.6801
N 2.6101 0.2232 0.8259

Vibrational wavenumbers, cm⁻¹: 14, 30, 48, 74, 86, 102, 119, 121, 168, 179, 219, 226, 246, 291, 306, 315, 338, 354, 419, 441, 453, 458, 476, 517, 546, 575, 599, 625, 644, 648, 672, 705, 718, 762, 770, 776, 798, 802, 805, 840, 846, 880, 894, 914, 914, 936, 948, 991, 1001, 1006, 1052, 1069, 1082, 1089, 1116, 1140, 1146, 1157, 1182, 1188, 1192, 1218, 1228, 1235, 1251, 1262, 1319, 1332, 1345, 1358, 1371, 1380, 1389, 1394, 1401, 1439, 1467, 1475, 1482, 1489, 1494, 1506, 1533, 1541, 1548, 1584, 1668, 1756, 1779, 3018, 3030, 3034, 3040, 3085, 3093, 3098, 3100, 3114, 3258, 3501, 3517, 3527, 3579, 3614, 3775
Zero-point energy: 188.2 kcal/mol
Entropy at 298.15 K (vibrations below 60 cm^-1 counted as 60): 574.1 J/(mol K)
Rotational constants (GHz): 0.686, 0.152, 0.135

O=C(Nc1oncc1C(=O)O)N[C@@]12NCCC[C@H]1NCN2, C11H16N6O4:

37
C11H16N6O4
C -1.7125 0.4714 -0.6233
O 1.8943 0.2657 1.2023
N -1.7110 1.8539 -1.0699
O 0.2322 -0.2818 -2.5737
N -2.4264 -0.4241 -1.4778
C 4.9075 -0.4645 -0.6288
H -3.0190 -2.7706 0.9268
C -2.4166 -0.7549 1.4655
H -0.5347 3.0129 0.2684
C -2.4555 -1.7685 -0.8811
N 1.9089 -0.2556 -1.0695
H -1.3980 -1.0675 1.7095
H -1.0052 1.5370 1.8377
C -1.5528 2.6368 0.1784
H -3.0425 -2.4074 -1.5386
H -2.6252 2.0321 -1.4677
H -1.4470 -2.1964 -0.8205
H -2.2334 3.4854 0.1480
H -1.9534 -0.4650 -2.3733
N 2.8287 0.4148 2.2784
H 0.0751 0.2396 0.5261
N -0.3128 0.0732 -0.3858
N -1.8570 1.7576 1.3367
H -4.1373 -1.5098 0.4254
C -3.0791 -1.7632 0.5144
H -2.9722 -0.6865 2.4004
C 3.9067 -0.1365 0.3592
H 6.7371 -0.7114 -0.8708
O 6.1565 -0.4852 -0.1331
C -2.4230 0.5620 0.7297
H 4.8677 0.2219 2.3604
C 3.9879 0.1713 1.7407
C 2.5579 -0.0564 0.0937
H 2.5186 -0.4732 -1.8494
C 0.5400 -0.1407 -1.4092
H -3.4603 0.7840 0.4628
O 4.6555 -0.7002 -1.7920

Vibrational wavenumbers, cm⁻¹: 17, 22, 58, 66, 88, 104, 119, 135, 172, 181, 187, 227, 261, 273, 283, 345, 357, 400, 414, 436, 457, 482, 509, 524, 554, 571, 575, 619, 642, 669, 702, 707, 714, 722, 766, 796, 799, 812, 816, 858, 863, 871, 892, 920, 923, 945, 949, 976, 994, 998, 1025, 1044, 1077, 1106, 1107, 1141, 1159, 1184, 1187, 1188, 1205, 1208, 1235, 1250, 1278, 1300, 1315, 1338, 1341, 1356, 1373, 1377, 1388, 1400, 1409, 1440, 1444, 1463, 1483, 1489, 1502, 1507, 1514, 1534, 1569, 1586, 1670, 1773, 1784, 2986, 3025, 3038, 3044, 3060, 3092, 3096, 3100, 3105, 3257, 3513, 3520, 3527, 3530, 3630, 3774
Zero-point energy: 188.4 kcal/mol
Entropy at 298.15 K (vibrations below 60 cm^-1 counted as 60): 571.6 J/(mol K)
Rotational constants (GHz): 0.617, 0.180, 0.166

O=C(Nc1oncc1S[C@@H]1CCN[C@@H]2C[C@@H]2C1)C1CCCCC1, C17H25N3O2S:

48
C17H25N3O2S
O -0.1176 -1.3125 1.6465
H -2.1092 1.6160 6.1957
O -2.7489 1.6753 0.3085
H 1.2464 -3.7968 0.1886
H 2.2408 2.7040 -4.2389
C -2.2085 0.1310 4.6313
H -1.2283 3.1210 2.2626
C -1.5252 2.5303 4.3260
H 2.5540 2.0160 -2.5727
H -1.6795 3.5519 4.6753
C -0.1814 -2.1644 -0.4116
C 0.6598 -1.5615 -3.0004
H 4.4739 -0.1946 -3.4411
C 1.9981 -2.2636 -2.7770
H -2.3808 -0.9883 2.7938
N 0.7445 -2.4441 1.6492
H -1.8715 -0.2141 -0.8033
H -2.8878 2.7347 2.6640
H 4.0394 -2.3640 -3.3658
H -2.8507 -0.5496 5.1918
C 2.2776 1.8346 -3.6009
C -1.6567 1.0098 2.3399
H -3.4257 1.8486 5.0575
C 3.1672 -1.7602 -3.6182
H 0.3298 -1.7177 -4.0329
H 0.6423 0.8432 -4.7011
H -0.3176 0.3070 -2.5369
N 3.4827 -0.3608 -3.3443
C -0.6404 -1.1831 0.4302
C 0.6958 -0.0595 -2.7062
H 2.9579 -1.9250 -4.6842
H -1.1777 -0.1969 4.7934
C 1.2993 0.7173 -3.8502
H -3.5792 0.2912 2.9749
C -2.0148 0.8994 0.8805
S -0.6632 -2.4179 -2.0640
C 0.6755 -2.9168 0.4365
C 2.7492 0.5365 -4.1873
H -0.4668 2.2989 4.4807
C -2.3739 1.5589 5.1391
H -0.6134 0.7209 2.4762
C -2.5298 0.0330 3.1445
N -1.5264 -0.1842 0.1473
H 2.2706 -2.1530 -1.7247
H 2.9942 0.5312 -5.2472
C -1.8525 2.4375 2.8395
H 1.8646 -3.3294 -2.9742
H 1.2635 0.1096 -1.7904

Vibrational wavenumbers, cm⁻¹: 6, 16, 35, 42, 66, 74, 88, 105, 118, 151, 171, 198, 220, 232, 248, 277, 289, 293, 310, 317, 341, 363, 375, 422, 438, 453, 460, 468, 492, 507, 519, 571, 621, 644, 654, 717, 727, 743, 762, 789, 790, 803, 817, 840, 847, 858, 883, 885, 906, 910, 913, 914, 925, 940, 946, 955, 974, 1032, 1046, 1051, 1054, 1064, 1075, 1082, 1095, 1102, 1105, 1124, 1136, 1145, 1163, 1164, 1174, 1183, 1209, 1225, 1235, 1237, 1260, 1284, 1291, 1297, 1300, 1305, 1320, 1323, 1333, 1356, 1359, 1372, 1377, 1385, 1386, 1389, 1391, 1393, 1413, 1428, 1436, 1437, 1470, 1477, 1487, 1488, 1491, 1494, 1495, 1498, 1511, 1514, 1551, 1646, 1761, 2965, 3018, 3022, 3024, 3025, 3029, 3031, 3046, 3047, 3071, 3077, 3077, 3078, 3080, 3082, 3084, 3091, 3097, 3098, 3147, 3156, 3242, 3247, 3549, 3550
Zero-point energy: 258.4 kcal/mol
Entropy at 298.15 K (vibrations below 60 cm^-1 counted as 60): 634.3 J/(mol K)
Rotational constants (GHz): 0.436, 0.122, 0.110

O=C(Nc1oncc1S[C@@H]1CCN[C@H]2C[C@@H]2C1)C1CCCCC1, C17H25N3O2S:

48
C17H25N3O2S
H -2.8185 -2.0544 -0.6958
C 1.7602 1.7306 3.1985
N 0.3412 -2.8489 2.4334
C 2.8114 0.4375 1.3123
H 3.9389 2.1597 0.7154
H 1.8414 0.8771 3.8776
C 0.9976 -1.8951 0.5231
N 1.7565 -1.1323 -0.3186
C -0.4096 -3.2712 1.4544
H 5.1280 2.4654 2.8734
H 1.5552 -1.2958 -1.2968
C -2.8113 0.5638 -1.3815
C 4.2446 1.8277 2.8257
C 1.5681 1.2139 1.7771
H 1.4149 2.0559 1.0951
H -1.3131 -0.2778 -0.0352
H -2.0495 -1.5619 -3.6104
O 1.2672 -1.9582 1.8249
C -3.0463 0.7865 -2.8314
H -2.0691 2.5934 -2.0337
H -2.1445 0.6651 -3.4257
C -2.7350 -1.9093 -2.8341
N -4.2213 0.1462 -3.3338
H -3.8450 2.4877 -1.6154
H 2.9353 -0.4286 1.9643
C -1.6276 -0.3083 -1.0803
H -4.3201 0.2909 -4.3284
H 3.1545 2.9220 4.3381
H 4.9281 0.7598 1.0684
C 4.0529 1.3186 1.4014
H -3.7127 0.2555 -0.8636
H -0.7721 -0.0219 -1.6965
H -4.6417 -1.8343 -3.8389
C 2.5955 -0.0378 -0.1018
C -4.1438 -1.2977 -3.0310
H 0.8814 2.2991 3.5052
S -0.7181 -2.9473 -1.3912
H 2.8887 3.4882 2.6976
C 3.0151 2.5895 3.3087
O 3.0733 0.5033 -1.0747
H -4.7228 -1.4964 -2.1254
H 4.4286 0.9807 3.4936
C -2.0877 -1.7300 -1.4420
H -1.1953 -3.9773 1.6694
H 0.6785 0.5842 1.7237
H -2.8466 -2.9865 -2.9855
C -0.0615 -2.7026 0.1998
C -2.9439 1.9714 -1.9096

Vibrational wavenumbers, cm⁻¹: 6, 20, 25, 51, 63, 71, 82, 101, 131, 152, 190, 195, 209, 242, 247, 263, 286, 298, 317, 339, 371, 373, 383, 397, 430, 432, 438, 462, 468, 507, 520, 541, 617, 634, 658, 713, 729, 750, 768, 784, 791, 802, 818, 829, 855, 858, 884, 896, 905, 912, 913, 924, 925, 946, 946, 955, 989, 1024, 1036, 1046, 1054, 1062, 1065, 1075, 1095, 1106, 1109, 1117, 1124, 1142, 1152, 1164, 1173, 1194, 1209, 1216, 1237, 1238, 1277, 1285, 1287, 1292, 1296, 1304, 1314, 1321, 1333, 1356, 1367, 1369, 1373, 1377, 1387, 1387, 1389, 1393, 1404, 1427, 1436, 1455, 1465, 1485, 1485, 1491, 1493, 1498, 1499, 1504, 1511, 1528, 1548, 1648, 1762, 3018, 3020, 3023, 3023, 3026, 3027, 3028, 3033, 3047, 3071, 3074, 3078, 3078, 3080, 3081, 3084, 3085, 3090, 3098, 3138, 3143, 3238, 3246, 3546, 3547
Zero-point energy: 258.3 kcal/mol
Entropy at 298.15 K (vibrations below 60 cm^-1 counted as 60): 634.8 J/(mol K)
Rotational constants (GHz): 0.375, 0.135, 0.116